## Vibrations, computed (gas phase, harmonic)

### C=CBC[SiH3], C3H9BSi

Frequencies (harmonic, cm-1): 58, 90, 108, 199, 251, 424, 527, 567, 606, 668, 792, 871, 918, 947, 970, 972, 980, 1009, 1029, 1044, 1070, 1131, 1225, 1323, 1436, 1460, 1642, 2250, 2252, 2254, 2586, 3041, 3107, 3122, 3133, 3219
Zero-point energy: 2.931 eV
Entropy at 298.15 K (vibrations below 60 cm^-1 counted as 60): 358.3 J/(mol K)
Rotational constants (GHz): 10.150, 1.626, 1.532

### C=CBC[Si](C)(C)C, C6H15BSi

Frequencies (harmonic, cm-1): 28, 58, 102, 150, 152, 164, 170, 178, 194, 217, 224, 259, 274, 440, 553, 585, 674, 676, 685, 700, 715, 750, 793, 842, 853, 873, 881, 916, 967, 1005, 1016, 1046, 1060, 1128, 1224, 1288, 1290, 1297, 1322, 1434, 1457, 1459, 1459, 1460, 1470, 1471, 1477, 1642, 2573, 3025, 3026, 3026, 3027, 3092, 3107, 3108, 3110, 3111, 3112, 3113, 3117, 3130, 3215
Zero-point energy: 5.267 eV
Entropy at 298.15 K (vibrations below 60 cm^-1 counted as 60): 458.7 J/(mol K)
Rotational constants (GHz): 2.750, 0.857, 0.845

### C=CBCc1cccs1, C7H9BS

Frequencies (harmonic, cm-1): 39, 47, 103, 156, 207, 246, 307, 429, 502, 554, 563, 583, 677, 704, 757, 788, 830, 863, 869, 913, 923, 1002, 1003, 1039, 1042, 1075, 1100, 1114, 1185, 1194, 1219, 1282, 1323, 1391, 1456, 1470, 1479, 1561, 1642, 2600, 3068, 3123, 3128, 3133, 3210, 3218, 3225, 3256
Zero-point energy: 3.819 eV
Entropy at 298.15 K (vibrations below 60 cm^-1 counted as 60): 401.8 J/(mol K)
Rotational constants (GHz): 2.473, 0.872, 0.840

### C=CCBC, C4H9B

Frequencies (harmonic, cm-1): 56, 89, 115, 199, 366, 415, 534, 616, 645, 775, 921, 941, 972, 991, 1022, 1029, 1112, 1152, 1217, 1300, 1325, 1346, 1411, 1457, 1465, 1478, 1691, 2585, 2934, 3008, 3062, 3080, 3123, 3141, 3150, 3236
Zero-point energy: 3.221 eV
Entropy at 298.15 K (vibrations below 60 cm^-1 counted as 60): 345.0 J/(mol K)
Rotational constants (GHz): 17.508, 2.072, 2.024

### C=CCBCCO, C5H11BO

Frequencies (harmonic, cm-1): 27, 59, 82, 149, 169, 266, 311, 347, 405, 474, 544, 623, 667, 892, 916, 920, 927, 972, 993, 1022, 1039, 1080, 1116, 1137, 1145, 1214, 1244, 1285, 1303, 1326, 1379, 1412, 1433, 1448, 1465, 1532, 1691, 2582, 2940, 3000, 3014, 3050, 3062, 3077, 3140, 3150, 3235, 3856
Zero-point energy: 4.161 eV
Entropy at 298.15 K (vibrations below 60 cm^-1 counted as 60): 394.9 J/(mol K)
Rotational constants (GHz): 8.287, 0.917, 0.876

### C=CCBCCOC, C6H13BO

Frequencies (harmonic, cm-1): 40, 52, 76, 109, 139, 175, 230, 258, 291, 400, 418, 541, 558, 607, 636, 846, 894, 918, 928, 976, 991, 997, 1023, 1064, 1111, 1147, 1165, 1183, 1202, 1217, 1249, 1269, 1310, 1325, 1364, 1408, 1414, 1425, 1463, 1481, 1499, 1514, 1536, 1690, 2582, 2953, 2972, 2991, 2998, 3007, 3046, 3058, 3069, 3138, 3140, 3150, 3234
Zero-point energy: 4.927 eV
Entropy at 298.15 K (vibrations below 60 cm^-1 counted as 60): 423.0 J/(mol K)
Rotational constants (GHz): 3.388, 0.918, 0.792